**Electron affinities of radicals, computed (isolated molecules, 298.15 K, machine-learned potential, ±0.02 eV)**

radical: anion | electron affinity (eV)
C#CCOC(=O)[C](C)N: C#CCOC(=O)[C-](C)N | 1.041
C#CCOC(=O)C(C)[NH]: C#CCOC(=O)C(C)[NH-] | 1.348
C=C(C)C=Cc1cccc([CH]C(=O)O)c1: C=C(C)C=Cc1cccc([CH-]C(=O)O)c1 | 2.189
[C]#CCOC(=O)C(C)N: [C-]#CCOC(=O)C(C)N | 3.371
C=C(C)C=Cc1cccc(CC([O])=O)c1: C=C(C)C=Cc1cccc(CC(=O)[O-])c1 | 3.608